# Acidities, computed (isolated molecules, 298.15 K, machine-learned potential, ±0.6 kcal/mol)

## NC(=O)CC(CCO)N=O

| ion formed | atom | deprotonation enthalpy (kcal/mol) |
| --- | --- | --- |
| [NH-]C(=O)CC(CCO)N=O | N | 343.0 |
| NC(=O)[CH-]C(CCO)N=O | C | 353.5 |

## NC(=O)CCN=O

| ion formed | atom | deprotonation enthalpy (kcal/mol) |
| --- | --- | --- |
| [NH-]C(=O)CCN=O | N | 353.2 |
| NC(=O)[CH-]CN=O | C | 361.1 |

## NCC(N=O)c1ccc(N)cc1

| ion formed | atom | deprotonation enthalpy (kcal/mol) |
| --- | --- | --- |
| [NH-]c1ccc(C(CN)N=O)cc1 | N | 356.8 |

## Nc1ccc(C(CCC(=O)O)N=O)cc1

| ion formed | atom | deprotonation enthalpy (kcal/mol) |
| --- | --- | --- |
| Nc1ccc(C(CCC(=O)[O-])N=O)cc1 | O | 338.6 |
| [NH-]c1ccc(C(CCC(=O)O)N=O)cc1 | N | 356.6 |
| Nc1ccc(C(C[CH-]C(=O)O)N=O)cc1 | C | 359.7 |

## Nc1ccc(C(Cc2ccco2)N=O)cc1

| ion formed | atom | deprotonation enthalpy (kcal/mol) |
| --- | --- | --- |
| [NH-]c1ccc(C(Cc2ccco2)N=O)cc1 | N | 356.3 |

## Nc1ccc(CC(N=O)c2ccco2)cc1

| ion formed | atom | deprotonation enthalpy (kcal/mol) |
| --- | --- | --- |
| [NH-]c1ccc(CC(N=O)c2ccco2)cc1 | N | 361.5 |